Bond dissociation enthalpies (calculated, isolated molecules, 298.15 K, from a machine-learned potential, ±0.6 kcal/mol):

CC(=O)Oc1cc2ccc(C(N)=O)cc2o1

| bond | radicals formed | bond dissociation enthalpy (kcal/mol) |
| --- | --- | --- |
| C-O | acetyl radical (C[C]=O) + NC(=O)c1ccc2cc([O])oc2c1 | 56.5 |
| C-C | methyl radical ([CH3]) + NC(=O)c1ccc2cc(O[C]=O)oc2c1 | 96.1 |
| C-N | CC(=O)Oc1cc2ccc([C]=O)cc2o1 + amino radical ([NH2]) | 97.6 |
| C-H | [CH2]C(=O)Oc1cc2ccc(C(N)=O)cc2o1 + hydrogen atom ([H]) | 98.0 |
| C-C | CC(=O)Oc1cc2cc[c]cc2o1 + N[C]=O | 101.5 |
| C-O | CC([O])=O + NC(=O)c1ccc2c[c]oc2c1 | 107.1 |
| N-H | CC(=O)Oc1cc2ccc(C([NH])=O)cc2o1 + hydrogen atom ([H]) | 110.0 |
| C-H | CC(=O)Oc1cc2c[c]c(C(N)=O)cc2o1 + hydrogen atom ([H]) | 111.2 |
| C-H | CC(=O)Oc1cc2ccc(C(N)=O)[c]c2o1 + hydrogen atom ([H]) | 113.6 |
| C-H | CC(=O)Oc1cc2[c]cc(C(N)=O)cc2o1 + hydrogen atom ([H]) | 113.8 |
| C-H | CC(=O)Oc1[c]c2ccc(C(N)=O)cc2o1 + hydrogen atom ([H]) | 121.2 |

CC(=O)Oc1cc2ccc(CN)cc2o1

| bond | radicals formed | bond dissociation enthalpy (kcal/mol) |
| --- | --- | --- |
| C-O | acetyl radical (C[C]=O) + NCc1ccc2cc([O])oc2c1 | 54.7 |
| C-N | [CH2]c1ccc2cc(OC(C)=O)oc2c1 + amino radical ([NH2]) | 72.3 |
| C-H | CC(=O)Oc1cc2ccc([CH]N)cc2o1 + hydrogen atom ([H]) | 80.4 |
| C-C | CC(=O)Oc1cc2cc[c]cc2o1 + [CH2]N | 95.5 |
| C-C | methyl radical ([CH3]) + NCc1ccc2cc(O[C]=O)oc2c1 | 95.5 |
| C-H | [CH2]C(=O)Oc1cc2ccc(CN)cc2o1 + hydrogen atom ([H]) | 97.8 |
| N-H | CC(=O)Oc1cc2ccc(C[NH])cc2o1 + hydrogen atom ([H]) | 100.4 |
| C-O | CC([O])=O + NCc1ccc2c[c]oc2c1 | 106.5 |
| C-H | CC(=O)Oc1cc2c[c]c(CN)cc2o1 + hydrogen atom ([H]) | 112.9 |
| C-H | CC(=O)Oc1cc2[c]cc(CN)cc2o1 + hydrogen atom ([H]) | 113.5 |
| C-H | CC(=O)Oc1cc2ccc(CN)[c]c2o1 + hydrogen atom ([H]) | 114.9 |
| C-H | CC(=O)Oc1[c]c2ccc(CN)cc2o1 + hydrogen atom ([H]) | 120.8 |

CC(=O)Oc1cc2ccc(Cl)cc2o1

| bond | radicals formed | bond dissociation enthalpy (kcal/mol) |
| --- | --- | --- |
| C-O | acetyl radical (C[C]=O) + [O]c1cc2ccc(Cl)cc2o1 | 55.6 |
| C-C | methyl radical ([CH3]) + O=[C]Oc1cc2ccc(Cl)cc2o1 | 96.1 |
| C-Cl | CC(=O)Oc1cc2cc[c]cc2o1 + chlorine atom ([Cl]) | 96.8 |
| C-H | [CH2]C(=O)Oc1cc2ccc(Cl)cc2o1 + hydrogen atom ([H]) | 98.0 |
| C-O | CC([O])=O + Clc1ccc2c[c]oc2c1 | 107.0 |
| C-H | CC(=O)Oc1cc2[c]cc(Cl)cc2o1 + hydrogen atom ([H]) | 113.9 |
| C-H | CC(=O)Oc1cc2c[c]c(Cl)cc2o1 + hydrogen atom ([H]) | 114.8 |
| C-H | CC(=O)Oc1cc2ccc(Cl)[c]c2o1 + hydrogen atom ([H]) | 116.9 |
| C-H | CC(=O)Oc1[c]c2ccc(Cl)cc2o1 + hydrogen atom ([H]) | 121.2 |